Computed bonds broken and formed (gas phase, 298.15 K, bond dissociation enthalpies in kJ/mol, ±2 kJ/mol):

O=C(O)CNc1ccc([N+](=O)[O-])cc1 + Br -> O=[N+]([O-])c1ccc(NCBr)cc1 + O=CO; broken C-C in O=C(O)CNc1ccc([N+](=O)[O-])cc1 350.2, Br-H in Br 364.7; formed C-Br in O=[N+]([O-])c1ccc(NCBr)cc1 268.1, C-H in O=CO 411.6; ΔH 714.9 - 679.7 = 35.2 kJ/mol

O=C(O)CNc1ccccc1 + F -> O=C(O)F + CNc1ccccc1; broken C-C in O=C(O)CNc1ccccc1 350.4, F-H in F 570.3; formed C-F in O=C(O)F 508.9, C-H in CNc1ccccc1 382.3; ΔH 920.7 - 891.2 = 29.5 kJ/mol

C#CC(N)C(=O)O + Br -> O=C(O)Br + C#CCN; broken C-C in C#CC(N)C(=O)O 298.2, Br-H in Br 364.7; formed C-Br in O=C(O)Br 287.7, C-H in C#CCN 342.3; ΔH 662.9 - 630.0 = 32.9 kJ/mol

C#CC(N[N+](=O)[O-])C(=O)O + C -> C[N+](=O)[O-] + C#CC(N)C(=O)O; broken N-N in C#CC(N[N+](=O)[O-])C(=O)O 211.1, C-H in C 438.0; formed N-C in C[N+](=O)[O-] 253.2, N-H in C#CC(N)C(=O)O 430.9; ΔH 649.1 - 684.1 = -35.0 kJ/mol

C#CCC(Nc1ccc([N+](=O)[O-])cc1)C(=O)O + O -> C#CO + CC(Nc1ccc([N+](=O)[O-])cc1)C(=O)O; broken C-C in C#CCC(Nc1ccc([N+](=O)[O-])cc1)C(=O)O 519.4, O-H in O 496.4; formed C-O in C#CO 512.3, C-H in CC(Nc1ccc([N+](=O)[O-])cc1)C(=O)O 428.1; ΔH 1015.8 - 940.4 = 75.4 kJ/mol

C#CCNC(C(=O)O)C1CC1 + O -> O=C(O)C(O)C1CC1 + C#CCN; broken C-N in C#CCNC(C(=O)O)C1CC1 314.2, O-H in O 496.4; formed C-O in O=C(O)C(O)C1CC1 361.3, N-H in C#CCN 424.1; ΔH 810.6 - 785.4 = 25.2 kJ/mol